Relaxed molecules, calculated positions (Å). Atoms in the order of the SMILES, hydrogens last

{"atoms": ["N", "C", "C", "C", "C", "C", "C", "O", "C", "H", "H", "H", "H", "H", "H", "H"],
 "positions": [[-3.278, -1.856, 0.578], [-2.451, -1.428, -0.109], [-1.397, -0.877, -0.952], [0.03, -1.129, -0.491], [0.297, 0.172, -0.311], [1.485, 0.904, 0.142], [1.957, 0.769, 1.526], [2.619, 0.1, 0.455], [-1.084, 0.643, -0.717], [-1.598, -1.129, -1.992], [0.599, -2.037, -0.37], [1.715, 1.824, -0.383], [1.406, 0.122, 2.196], [2.517, 1.577, 1.977], [-1.679, 1.099, 0.071], [-1.139, 1.249, -1.62]]}

Bonds of each atom but hydrogen, with their lengths:
N1: C2 1.157
C2: N1 1.157, C3 1.458
C3: C2 1.458, C4 1.521, C9 1.570, H10 1.089
C4: C3 1.521, C5 1.340, H11 1.078
C5: C4 1.340, C6 1.467, C9 1.515
C6: C5 1.467, C7 1.468, O8 1.425, H12 1.084
C7: C6 1.468, O8 1.426, H13 1.082, H14 1.082
O8: C6 1.425, C7 1.426
C9: C3 1.570, C5 1.515, H15 1.088, H16 1.089

Double bond: C4=C5
Triple bond: N1#C2

SMILES: N#C[C@@H]1C=C([C@H]2CO2)C1

{"atoms": ["O", "C", "C", "C", "O", "C", "O", "C", "Cl", "H", "H", "H", "H", "H", "H", "H", "H", "H", "H", "H"],
 "positions": [[0.394, 1.469, 1.604], [-0.928, 1.529, 1.064], [-1.32, 0.144, 0.6], [-0.675, -0.314, -0.697], [-1.107, 0.573, -1.718], [0.851, -0.36, -0.712], [1.278, -0.755, -2.011], [1.479, -1.225, 0.358], [0.981, -2.942, 0.178], [0.644, 2.35, 1.887], [-0.97, 2.225, 0.224], [-1.628, 1.865, 1.833], [-2.397, 0.133, 0.434], [-1.112, -0.576, 1.395], [-1.036, -1.326, -0.913], [-0.567, 0.378, -2.49], [1.233, 0.65, -0.567], [1.131, -1.704, -2.08], [2.559, -1.212, 0.26], [1.189, -0.902, 1.35]]}

Bonds of each atom but hydrogen, with their lengths:
O1: C2 1.429, H10 0.959
C2: O1 1.429, C3 1.512, H11 1.092, H12 1.093
C3: C2 1.512, C4 1.519, H13 1.090, H14 1.093
C4: C3 1.519, O5 1.420, C6 1.527, H15 1.096
O5: C4 1.420, H16 0.962
C6: C4 1.527, O7 1.423, C8 1.512, H17 1.090
O7: C6 1.423, H18 0.963
C8: C6 1.512, Cl9 1.797, H19 1.085, H20 1.083
Cl9: C8 1.797

C4 [C@@H]: H15, O5, C6 clockwise seen from C3
C6 [C@H]: H17, O7, C8 anticlockwise seen from C4

SMILES: OCC[C@@H](O)[C@H](O)CCl